# Acidities (calculated, isolated molecules, 298.15 K, ±1.9 kJ/mol)

## CC1NC1CC(=O)O

| ion formed | atom | deprotonation enthalpy (kJ/mol) |
| --- | --- | --- |
| CC1NC1CC(=O)[O-] | O | 1418 |
| CC1NC1[CH-]C(=O)O | C | 1510 |

## CCC1NC1C(N)=O

| ion formed | atom | deprotonation enthalpy (kJ/mol) |
| --- | --- | --- |
| CCC1NC1C([NH-])=O | N | 1481 |
| CCC1[N-]C1C(N)=O | N | 1552 |
| CCC1N[C-]1C(N)=O | C | 1605 |